Distorted molecules, computed positions (Å), displacements from the relaxed shape (Å), forces (eV/Å, ±0.009) and work on the way back, half of force times distance (eV). Atoms in the order of the SMILES, hydrogens last

## C=CCS/C=C\c1ccncc1

Positions:
C1 3.316 -2.814 -0.043
C2 3.005 -1.915 -0.942
C3 1.721 -1.993 -1.715
S4 0.734 -0.448 -1.382
C5 0.426 -0.665 0.297
C6 -0.433 0.066 1.065
C7 -1.369 1.099 0.700
C8 -1.265 1.832 -0.459
C9 -2.200 2.879 -0.674
N10 -3.216 3.139 0.159
C11 -3.289 2.433 1.255
C12 -2.410 1.407 1.580
H13 2.594 -3.627 0.240
H14 4.274 -2.806 0.539
H15 3.690 -1.153 -1.200
H16 1.160 -2.826 -1.444
H17 1.906 -1.913 -2.777
H18 1.054 -1.431 0.738
H19 -0.436 -0.298 2.112
H20 -0.438 1.742 -1.172
H21 -2.155 3.501 -1.564
H22 -4.133 2.653 1.925
H23 -2.507 0.885 2.504

Displacements:
C1 0.002 0.015 -0.036
C2 -0.013 0.017 0.006
C3 -0.009 -0.068 -0.019
S4 -0.010 -0.022 0.005
C5 -0.004 -0.025 -0.015
C6 0.005 0.030 -0.020
C7 -0.016 -0.015 -0.025
C8 -0.004 -0.054 -0.023
C9 0.002 -0.002 -0.008
N10 -0.003 -0.028 0.002
C11 0.004 -0.003 -0.017
C12 -0.007 -0.017 -0.016
H13 -0.029 -0.005 -0.007
H14 0.019 -0.006 0.016
H15 -0.027 -0.015 -0.016
H16 0.033 -0.025 0.016
H17 0.009 -0.009 -0.005
H18 0.027 -0.012 -0.033
H19 0.053 -0.016 -0.008
H20 0.024 -0.004 -0.023
H21 -0.019 0.016 -0.002
H22 -0.022 -0.021 -0.015
H23 0.017 0.013 -0.015

Forces:
C1 0.526 -1.837 2.304
C2 -0.954 -0.353 -1.126
C3 1.092 2.618 0.369
S4 0.151 -0.491 -0.682
C5 -0.435 0.726 0.392
C6 0.999 -1.876 0.690
C7 0.110 -0.332 0.597
C8 -0.368 1.909 -1.215
C9 0.235 -0.900 0.139
N10 0.355 0.982 -1.379
C11 -0.591 -1.043 1.474
C12 0.001 0.568 -0.481
H13 0.807 0.829 -0.399
H14 -1.033 0.094 -0.733
H15 0.526 0.816 -0.238
H16 -0.982 -1.411 0.211
H17 -0.070 -0.273 -0.262
H18 -0.176 0.085 0.226
H19 -0.235 0.534 -0.622
H20 -0.434 -0.152 0.403
H21 0.117 -0.135 0.123
H22 0.439 -0.035 -0.259
H23 -0.080 -0.321 0.465

Work:
C1 0.055
C2 0.000
C3 0.097
S4 -0.003
C5 0.011
C6 0.033
C7 0.006
C8 0.037
C9 -0.001
N10 0.016
C11 0.012
C12 0.001
H13 0.012
H14 0.016
H15 0.011
H16 -0.003
H17 -0.002
H18 0.007
H19 0.008
H20 0.010
H21 0.002
H22 0.003
H23 0.006

Sum of the work: 0.334 eV. Energy above the relaxed shape: 0.333 eV

## N#Cc1ccc(C=C=CC(=O)O)cc1

Positions:
N1 -1.408 -1.674 5.125
C2 -1.287 -1.435 3.979
C3 -1.123 -1.002 2.630
C4 0.156 -0.960 2.038
C5 0.312 -0.618 0.744
C6 -0.772 -0.256 -0.029
C7 -0.682 0.139 -1.420
C8 0.439 0.200 -2.124
C9 1.596 0.308 -2.777
C10 2.411 1.522 -2.793
O11 3.473 1.571 -3.403
O12 1.920 2.475 -2.075
C13 -2.097 -0.232 0.543
C14 -2.226 -0.642 1.870
H15 0.972 -1.274 2.640
H16 1.316 -0.609 0.304
H17 -1.579 0.471 -1.959
H18 1.959 -0.576 -3.322
H19 2.552 3.293 -2.156
H20 -2.903 0.021 -0.022
H21 -3.221 -0.700 2.319

Displacements:
N1 -0.010 0.056 0.029
C2 -0.019 -0.027 -0.012
C3 -0.013 0.008 0.007
C4 -0.007 0.036 -0.005
C5 -0.002 -0.005 0.021
C6 0.025 -0.016 0.012
C7 -0.012 -0.034 0.025
C8 -0.020 -0.025 -0.017
C9 0.005 0.024 -0.012
C10 -0.028 0.027 0.006
O11 0.004 0.002 0.015
O12 -0.026 -0.034 -0.011
C13 -0.034 0.025 -0.005
C14 -0.001 -0.004 -0.002
H15 -0.049 0.009 0.008
H16 0.018 -0.010 0.029
H17 -0.001 0.013 0.003
H18 -0.007 -0.018 0.007
H19 -0.020 0.057 0.003
H20 0.024 -0.011 0.013
H21 -0.016 -0.050 -0.006

Forces:
N1 0.171 0.180 -1.864
C2 -0.132 -0.023 2.079
C3 0.479 -0.036 -0.648
C4 -1.013 -0.653 1.723
C5 1.157 0.367 -1.304
C6 -2.622 0.447 0.187
C7 0.744 0.478 -1.439
C8 0.567 0.246 0.064
C9 -1.440 -1.388 0.284
C10 2.184 -1.617 -1.656
O11 -1.025 0.239 0.561
O12 0.790 4.027 0.961
C13 4.136 -1.268 1.716
C14 -1.125 0.188 -0.190
H15 0.686 -0.080 0.290
H16 -0.433 -0.023 0.117
H17 0.185 -0.289 0.406
H18 0.007 0.674 0.164
H19 -1.576 -2.260 0.157
H20 -2.109 0.707 -1.480
H21 0.370 0.082 -0.127

Work:
N1 0.023
C2 0.011
C3 0.006
C4 0.013
C5 0.016
C6 0.035
C7 0.031
C8 0.009
C9 0.022
C10 0.057
O11 -0.002
O12 0.084
C13 0.090
C14 0.000
H15 0.016
H16 0.002
H17 0.001
H18 0.006
H19 0.048
H20 0.039
H21 0.005

Sum of the work: 0.511 eV. Energy above the relaxed shape: 0.503 eV